Computed conformers of O=C(O)Cc1cccc(/C=C\C2CCC2)c1 (isolated molecules, atoms numbered as in the SMILES, hydrogens last, ±0.1 kcal/mol):

conformer: shape | relative energy (kcal/mol)
1: O1-C2-O3-H17 1°; O1-C2-C4-C5 17°; C2-C4-C5-C6 120°; C8-C9-C10-C11 -141°; C10-C11-C12-C13 146° | 0.00
2: O1-C2-O3-H17 2°; O1-C2-C4-C5 -97°; C2-C4-C5-C6 83°; C8-C9-C10-C11 38°; C10-C11-C12-C13 146° | 1.01
3: O1-C2-O3-H17 2°; O1-C2-C4-C5 -94°; C2-C4-C5-C6 -90°; C8-C9-C10-C11 40°; C10-C11-C12-C13 145° | 1.07
4: O1-C2-O3-H17 -2°; O1-C2-C4-C5 95°; C2-C4-C5-C6 -83°; C8-C9-C10-C11 142°; C10-C11-C12-C13 -144° | 1.48
5: O1-C2-O3-H17 0°; O1-C2-C4-C5 -12°; C2-C4-C5-C6 -122°; C8-C9-C10-C11 139°; C10-C11-C12-C13 -150° | 1.57